Calculated bond dissociation enthalpies (isolated molecules, 298.15 K, from a machine-learned potential, ±0.019 eV):

NCC1=CC1

bond	radicals formed	bond dissociation enthalpy (eV)
C-H	NCC1=[C]C1 + hydrogen atom, [H]	4.720
N-H	[NH]CC1=CC1 + hydrogen atom, [H]	4.391
C-H	NCC1=C[CH]1 + hydrogen atom, [H]	4.305
C-C	[CH2]N + [C]1=CC1	4.084
C-H	N[CH]C1=CC1 + hydrogen atom, [H]	3.332
C-N	amino radical, [NH2] + [CH2]C1=CC1	3.034

NCC1=CC1O

bond	radicals formed	bond dissociation enthalpy (eV)
C-H	NCC1=[C]C1O + hydrogen atom, [H]	4.501
N-H	[NH]CC1=CC1O + hydrogen atom, [H]	4.389
C-H	NCC1=C[C]1O + hydrogen atom, [H]	4.328
C-O	NCC1=C[CH]1 + hydroxyl radical, [OH]	4.269
O-H	NCC1=CC1[O] + hydrogen atom, [H]	4.056
C-C	[CH2]N + OC1[C]=C1	3.864
C-H	N[CH]C1=CC1O + hydrogen atom, [H]	3.357
C-N	amino radical, [NH2] + [CH2]C1=CC1O	3.150

NCC1C=C1

bond	radicals formed	bond dissociation enthalpy (eV)
C-H	NCC1[C]=C1 + hydrogen atom, [H]	4.655
N-H	[NH]CC1C=C1 + hydrogen atom, [H]	4.334
C-H	NC[C]1C=C1 + hydrogen atom, [H]	4.303
C-H	N[CH]C1C=C1 + hydrogen atom, [H]	3.885
C-C	[CH2]N + [CH]1C=C1	3.597
C-N	amino radical, [NH2] + [CH2]C1C=C1	3.521

NCC1C=C1B(O)O

bond	radicals formed	bond dissociation enthalpy (eV)
B-O	NCC1C=C1[B]O + hydroxyl radical, [OH]	6.450
C-B	NCC1[C]=C1 + O[B]O	5.291
O-H	NCC1C=C1B([O])O + hydrogen atom, [H]	4.994
C-H	NCC1[C]=C1B(O)O + hydrogen atom, [H]	4.589
N-H	[NH]CC1C=C1B(O)O + hydrogen atom, [H]	4.366
C-H	NC[C]1C=C1B(O)O + hydrogen atom, [H]	4.221
C-H	N[CH]C1C=C1B(O)O + hydrogen atom, [H]	3.960
C-N	amino radical, [NH2] + [CH2]C1C=C1B(O)O	3.726
C-C	[CH2]N + OB(O)C1=C[CH]1	3.657

NCC1C=C1C(=O)O

bond	radicals formed	bond dissociation enthalpy (eV)
O-H	NCC1C=C1C([O])=O + hydrogen atom, [H]	4.882
C-H	NCC1[C]=C1C(=O)O + hydrogen atom, [H]	4.725
C-O	NCC1C=C1[C]=O + hydroxyl radical, [OH]	4.520
C-C	NCC1[C]=C1 + O=[C]O	4.431
N-H	[NH]CC1C=C1C(=O)O + hydrogen atom, [H]	4.383
C-H	NC[C]1C=C1C(=O)O + hydrogen atom, [H]	4.332
C-H	N[CH]C1C=C1C(=O)O + hydrogen atom, [H]	3.967
C-N	amino radical, [NH2] + [CH2]C1C=C1C(=O)O	3.701
C-C	[CH2]N + O=C(O)C1=C[CH]1	3.496

NCC1C=C1C=O

bond	radicals formed	bond dissociation enthalpy (eV)
C-H	NCC1[C]=C1C=O + hydrogen atom, [H]	4.655
N-H	[NH]CC1C=C1C=O + hydrogen atom, [H]	4.355
C-C	NCC1[C]=C1 + formyl radical, [CH]=O	4.004
C-H	N[CH]C1C=C1C=O + hydrogen atom, [H]	3.848
C-H	NC[C]1C=C1C=O + hydrogen atom, [H]	3.700
C-H	NCC1C=C1[C]=O + hydrogen atom, [H]	3.624
C-N	amino radical, [NH2] + [CH2]C1C=C1C=O	3.574
C-C	[CH2]N + O=CC1=C[CH]1	3.171

NCC1C=C1CO

bond	radicals formed	bond dissociation enthalpy (eV)
O-H	NCC1C=C1C[O] + hydrogen atom, [H]	4.742
C-H	NCC1[C]=C1CO + hydrogen atom, [H]	4.615
N-H	[NH]CC1C=C1CO + hydrogen atom, [H]	4.367
C-C	NCC1[C]=C1 + [CH2]O	4.310
C-H	NC[C]1C=C1CO + hydrogen atom, [H]	4.281
C-H	N[CH]C1C=C1CO + hydrogen atom, [H]	4.061
C-C	[CH2]N + OCC1=C[CH]1	3.731
C-N	amino radical, [NH2] + [CH2]C1C=C1CO	3.686
C-O	[CH2]C1=CC1CN + hydroxyl radical, [OH]	3.517
C-H	NCC1C=C1[CH]O + hydrogen atom, [H]	3.350

NCC1C=C1c1ccncc1

bond	radicals formed	bond dissociation enthalpy (eV)
C-C	NCC1[C]=C1 + [c]1ccncc1	5.010
C-H	NCC1C=C1c1[c]cncc1 + hydrogen atom, [H]	4.935
C-H	NCC1[C]=C1c1ccncc1 + hydrogen atom, [H]	4.679
C-H	NCC1C=C1c1c[c]ncc1 + hydrogen atom, [H]	4.657
N-H	[NH]CC1C=C1c1ccncc1 + hydrogen atom, [H]	4.306
C-H	NC[C]1C=C1c1ccncc1 + hydrogen atom, [H]	3.983
C-H	N[CH]C1C=C1c1ccncc1 + hydrogen atom, [H]	3.861
C-C	[CH2]N + [CH]1C=C1c1ccncc1	3.557
C-N	amino radical, [NH2] + [CH2]C1C=C1c1ccncc1	3.542